## Conformers, computed (gas phase, atoms numbered as in the SMILES, hydrogens last, ±0.4 kJ/mol)

### NCC(=C=O)c1ccco1

conformer	shape	relative energy (kJ/mol)
1	H11-N1-C2-C3 55°; N1-C2-C3-C4 109°; C2-C3-C6-C7 -7°	0.0
2	H11-N1-C2-C3 -58°; N1-C2-C3-C4 112°; C2-C3-C6-C7 179°	3.4
3	H11-N1-C2-C3 62°; N1-C2-C3-C4 -117°; C2-C3-C6-C7 -9°	4.3
4	H11-N1-C2-C3 -56°; N1-C2-C3-C4 -100°; C2-C3-C6-C7 4°	6.6
5	H11-N1-C2-C3 -65°; N1-C2-C3-C4 -105°; C2-C3-C6-C7 -178°	10.0

### O=Cc1ccc2ccc(CO)nc2c1

conformer	shape	relative energy (kJ/mol)
1	O1-C2-C3-C4 0°; C8-C9-C10-O11 -180°; C9-C10-O11-H22 0°; hydrogen bond O11-H···N12 1.99 Å	0.0
2	O1-C2-C3-C4 -180°; C8-C9-C10-O11 -180°; C9-C10-O11-H22 0°; hydrogen bond O11-H···N12 1.99 Å	5.3
3	O1-C2-C3-C4 0°; C8-C9-C10-O11 -36°; C9-C10-O11-H22 -71°	10.0
4	O1-C2-C3-C4 0°; C8-C9-C10-O11 -1°; C9-C10-O11-H22 180°	10.3